# Bond strengths, calculated (gas phase, 298.15 K, some bonds left out, ±2 kJ/mol)

## O=C(O)c1ccc2ccccc2n1

| bond | radicals formed | bond dissociation enthalpy (kJ/mol) |
| --- | --- | --- |
| C-C | O=[C]O + [c]1ccc2ccccc2n1 | 425.6 |
| C-O | O=[C]c1ccc2ccccc2n1 + [OH] (hydroxyl radical) | 472.3 |
| O-H | [O]C(=O)c1ccc2ccccc2n1 + [H] (hydrogen atom) | 472.5 |
| C-H | O=C(O)c1c[c]c2ccccc2n1 + [H] (hydrogen atom) | 472.8 |
| C-H | O=C(O)c1ccc2cc[c]cc2n1 + [H] (hydrogen atom) | 473.3 |
| C-H | O=C(O)c1ccc2c[c]ccc2n1 + [H] (hydrogen atom) | 474.0 |
| C-H | O=C(O)c1ccc2[c]cccc2n1 + [H] (hydrogen atom) | 474.4 |
| C-H | O=C(O)c1ccc2ccc[c]c2n1 + [H] (hydrogen atom) | 481.2 |
| C-H | O=C(O)c1[c]cc2ccccc2n1 + [H] (hydrogen atom) | 485.4 |

## CS(=O)(=O)OC1CCCCC1

| bond | radicals formed | bond dissociation enthalpy (kJ/mol) |
| --- | --- | --- |
| C-S | [CH3] (methyl radical) + O=[S](=O)OC1CCCCC1 | 325.8 |
| O-S | C[S](=O)=O + [O]C1CCCCC1 | 345.5 |
| C-O | CS([O])(=O)=O + [CH]1CCCCC1 | 379.2 |
| C-H | CS(=O)(=O)O[C]1CCCCC1 + [H] (hydrogen atom) | 414.7 |
| C-H | CS(=O)(=O)OC1C[CH]CCC1 + [H] (hydrogen atom) | 414.9 |
| C-H | CS(=O)(=O)OC1CC[CH]CC1 + [H] (hydrogen atom) | 415.8 |
| C-H | CS(=O)(=O)OC1[CH]CCCC1 + [H] (hydrogen atom) | 421.0 |
| C-H | [CH2]S(=O)(=O)OC1CCCCC1 + [H] (hydrogen atom) | 440.1 |

## O=[N+]([O-])c1ccc(C2CCC=CC2C(F)F)cc1

| bond | radicals formed | bond dissociation enthalpy (kJ/mol) |
| --- | --- | --- |
| C-C | O=[N+]([O-])c1ccc(C2[CH]C=CCC2)cc1 + F[CH]F | 330.6 |
| C-H | O=[N+]([O-])c1ccc(C2CCC=C[C]2C(F)F)cc1 + [H] (hydrogen atom) | 349.7 |
| C-H | O=[N+]([O-])c1ccc(C2C[CH]C=CC2C(F)F)cc1 + [H] (hydrogen atom) | 352.3 |
| C-H | O=[N+]([O-])c1ccc([C]2CCC=CC2C(F)F)cc1 + [H] (hydrogen atom) | 366.9 |
| C-H | O=[N+]([O-])c1ccc(C2[CH]CC=CC2C(F)F)cc1 + [H] (hydrogen atom) | 418.0 |
| C-H | O=[N+]([O-])c1ccc(C2CCC=CC2[C](F)F)cc1 + [H] (hydrogen atom) | 425.2 |
| C-C | O=[N+]([O-])c1cc[c]cc1 + FC(F)C1[CH]CCC=C1 | 428.4 |
| C-H | O=[N+]([O-])c1ccc(C2CC[C]=CC2C(F)F)cc1 + [H] (hydrogen atom) | 460.4 |
| C-H | O=[N+]([O-])c1ccc(C2CCC=[C]C2C(F)F)cc1 + [H] (hydrogen atom) | 465.0 |
| C-H | O=[N+]([O-])c1c[c]c(C2CCC=CC2C(F)F)cc1 + [H] (hydrogen atom) | 471.6 |
| C-H | O=[N+]([O-])c1[c]cc(C2CCC=CC2C(F)F)cc1 + [H] (hydrogen atom) | 483.0 |
| C-F | O=[N+]([O-])c1ccc(C2CCC=CC2[CH]F)cc1 + [F] (fluorine atom) | 507.8 |

## CCC1CCCC(C(C)=O)C1

| bond | radicals formed | bond dissociation enthalpy (kJ/mol) |
| --- | --- | --- |
| C-C | CCC1C[CH]CCC1 + C[C]=O (acetyl radical) | 344.5 |
| C-C | CCC1CCCC([C]=O)C1 + [CH3] (methyl radical) | 350.9 |
| C-C | [CH2]C (ethyl radical) + CC(=O)C1C[CH]CCC1 | 367.0 |
| C-H | CCC1CCC[C](C(C)=O)C1 + [H] (hydrogen atom) | 370.6 |
| C-C | [CH3] (methyl radical) + [CH2]C1CCCC(C(C)=O)C1 | 374.5 |
| C-H | [CH2]C(=O)C1CCCC(CC)C1 + [H] (hydrogen atom) | 401.7 |
| C-H | CC[C]1CCCC(C(C)=O)C1 + [H] (hydrogen atom) | 407.7 |
| C-H | C[CH]C1CCCC(C(C)=O)C1 + [H] (hydrogen atom) | 413.3 |
| C-H | CCC1C[CH]CC(C(C)=O)C1 + [H] (hydrogen atom) | 413.5 |
| C-H | CCC1CC[CH]C(C(C)=O)C1 + [H] (hydrogen atom) | 414.5 |
| C-H | CCC1[CH]CCC(C(C)=O)C1 + [H] (hydrogen atom) | 415.7 |
| C-H | CCC1[CH]C(C(C)=O)CCC1 + [H] (hydrogen atom) | 415.7 |
| C-H | [CH2]CC1CCCC(C(C)=O)C1 + [H] (hydrogen atom) | 421.9 |

## NCc1ccc2cccc(C=O)c2c1

| bond | radicals formed | bond dissociation enthalpy (kJ/mol) |
| --- | --- | --- |
| C-N | [NH2] (amino radical) + [CH2]c1ccc2cccc(C=O)c2c1 | 303.0 |
| C-H | N[CH]c1ccc2cccc(C=O)c2c1 + [H] (hydrogen atom) | 330.0 |
| C-H | NCc1ccc2cccc([C]=O)c2c1 + [H] (hydrogen atom) | 377.2 |
| C-C | [CH2]N + O=Cc1cccc2cc[c]cc12 | 401.3 |
| C-C | NCc1ccc2ccc[c]c2c1 + [CH]=O (formyl radical) | 412.7 |
| N-H | [NH]Cc1ccc2cccc(C=O)c2c1 + [H] (hydrogen atom) | 419.5 |
| C-H | NCc1[c]c2c(C=O)cccc2cc1 + [H] (hydrogen atom) | 471.1 |
| C-H | NCc1c[c]c2cccc(C=O)c2c1 + [H] (hydrogen atom) | 472.1 |
| C-H | NCc1[c]cc2cccc(C=O)c2c1 + [H] (hydrogen atom) | 472.2 |
| C-H | NCc1ccc2[c]ccc(C=O)c2c1 + [H] (hydrogen atom) | 472.6 |
| C-H | NCc1ccc2cc[c]c(C=O)c2c1 + [H] (hydrogen atom) | 473.6 |
| C-H | NCc1ccc2c[c]cc(C=O)c2c1 + [H] (hydrogen atom) | 473.9 |

## NCc1cncc([N+](=O)[O-])c1

| bond | radicals formed | bond dissociation enthalpy (kJ/mol) |
| --- | --- | --- |
| C-N | NCc1c[c]cnc1 + O=[N+][O-] | 300.8 |
| C-N | [NH2] (amino radical) + [CH2]c1cncc([N+](=O)[O-])c1 | 309.9 |
| C-H | N[CH]c1cncc([N+](=O)[O-])c1 + [H] (hydrogen atom) | 331.0 |
| C-C | [CH2]N + O=[N+]([O-])c1c[c]cnc1 | 406.5 |
| N-H | [NH]Cc1cncc([N+](=O)[O-])c1 + [H] (hydrogen atom) | 420.2 |
| C-H | NCc1[c]ncc([N+](=O)[O-])c1 + [H] (hydrogen atom) | 450.4 |
| C-H | NCc1cn[c]c([N+](=O)[O-])c1 + [H] (hydrogen atom) | 457.8 |
| C-H | NCc1[c]c([N+](=O)[O-])cnc1 + [H] (hydrogen atom) | 482.7 |

## Cc1coc(S)n1

| bond | radicals formed | bond dissociation enthalpy (kJ/mol) |
| --- | --- | --- |
| S-H | Cc1coc([S])n1 + [H] (hydrogen atom) | 332.2 |
| C-H | [CH2]c1coc(S)n1 + [H] (hydrogen atom) | 380.1 |
| C-S | Cc1co[c]n1 + [SH] (sulfanyl radical) | 391.4 |
| C-C | [CH3] (methyl radical) + Sc1n[c]co1 | 468.6 |
| C-H | Cc1[c]oc(S)n1 + [H] (hydrogen atom) | 509.8 |

## O=[N+]([O-])C(F)(F)c1nn[nH]n1

| bond | radicals formed | bond dissociation enthalpy (kJ/mol) |
| --- | --- | --- |
| C-N | O=[N+][O-] + F[C](F)c1nn[nH]n1 | 209.5 |
| C-F | O=[N+]([O-])[C](F)c1nn[nH]n1 + [F] (fluorine atom) | 456.9 |
| C-C | O=[N+]([O-])[C](F)F + [c]1nn[nH]n1 | 465.1 |
| N-H | O=[N+]([O-])C(F)(F)C1=N[N]N=N1 + [H] (hydrogen atom) | 490.1 |